# Calculated reaction energies (isolated molecules, 298.15 K, from a machine-learned potential, ±0.03 eV)

reaction	type	ΔH (eV)	ΔG (eV)
CC(=O)NC1COC(N)C1 + ClCl = CC(=O)NC1COC(N)C1Cl + Cl	chlorination of a saturated carbon	-1.274	-1.252
CC(=O)NC1COC(N)C1 + C = CC + NC1CC(NC=O)CO1	exchange of groups with methane	0.424	0.398
CC(=O)NC1COC(N)C1 + O = CC(=O)O + NC1COC(N)C1	hydrolysis of the C(=O)-N bond	0.220	0.166
CC(=O)NC1COC(N)C1 + ClCl = CC(=O)NC1COC(N)(Cl)C1 + Cl	chlorination of a saturated carbon	-1.486	-1.477
CC(=O)NC1COC(OC(C)=O)C1 + C = CC + CC(=O)NC1COC(OC=O)C1	exchange of groups with methane	0.444	0.432
CC(=O)NC1COC(OC(C)=O)C1 + O = CC(=O)NC1COC(O)C1 + CC(=O)O	hydrolysis of the C(=O)-O bond	-0.027	-0.087
CC(=O)NC1COC(OC(C)=O)C1 + ClCl = CC(=O)NC1COC(Cl)(OC(C)=O)C1 + Cl	chlorination of a saturated carbon	-1.279	-1.230
CC(=O)NC1COC(OC(C)=O)C1 + ClCl = CC(=O)NC1COC(OC(=O)CCl)C1 + Cl	chlorination of a saturated carbon	-1.074	-1.020
CC(=O)NC1COC(OP(=O)(O)O)C1 + ClCl = CC(=O)NC1(Cl)COC(OP(=O)(O)O)C1 + Cl	chlorination of a saturated carbon	-1.061	-1.058
CC(=O)NC1COC(OP(=O)(O)O)C1 + O = CC(=O)NC1COC(O)C1 + O=P(O)(O)O	hydrolysis of the phosphate	0.202	0.062
CC(=O)NC1COC(OP(=O)(O)O)C1 + C = CC + O=CNC1COC(OP(=O)(O)O)C1	exchange of groups with methane	0.616	0.568
CC(=O)NC1COC(OP(=O)(O)O)C1 + ClCl = O=C(CCl)NC1COC(OP(=O)(O)O)C1 + Cl	chlorination of a saturated carbon	-0.952	-0.958
CC(=O)NC1COC(S(C)(=O)=O)C1 + ClCl = CC(=O)NC1(Cl)COC(S(C)(=O)=O)C1 + Cl	chlorination of a saturated carbon	-1.164	-1.143
CC(=O)NC1COC(S(C)(=O)=O)C1 + C = CC + CS(=O)(=O)C1CC(NC=O)CO1	exchange of groups with methane	0.402	0.391
CC(=O)NC1COC(S(C)(=O)=O)C1 + O = CC(=O)O + CS(=O)(=O)C1CC(N)CO1	hydrolysis of the C(=O)-N bond	0.340	0.268
CC(=O)NC1COC(S(C)(=O)=O)C1 + ClCl = CC(=O)NC1COC(Cl)(S(C)(=O)=O)C1 + Cl	chlorination of a saturated carbon	-1.192	-1.182
CC(=O)NC1COC(S)C1 + ClCl = CC(=O)NC1(Cl)COC(S)C1 + Cl	chlorination of a saturated carbon	-1.246	-1.205
CC(=O)NC1COC(S)C1 + O = CC(=O)O + NC1COC(S)C1	hydrolysis of the C(=O)-N bond	0.248	0.191
CC(=O)NC1COC(S)C1 + C = CC + O=CNC1COC(S)C1	exchange of groups with methane	0.392	0.384
CC(=O)NC1COC(S)C1 + ClCl = O=C(CCl)NC1COC(S)C1 + Cl	chlorination of a saturated carbon	-1.158	-1.109
CC(=O)OC1CC(C(C)=O)CO1 + O = CC(=O)C1COC(O)C1 + CC(=O)O	hydrolysis of the C(=O)-O bond	0.011	-0.056
CC(=O)OC1CC(C(C)=O)CO1 + CO = COC(C)(O)C1COC(OC(C)=O)C1	addition of methanol to the carbonyl group	-0.350	0.227
CC(=O)OC1CC(C(C)=O)CO1 + C = CC + CC(=O)OC1CC(C=O)CO1	exchange of groups with methane	0.429	0.380
CC(=O)OC1CC(C(C)=O)CO1 + CN = CN=C(C)C1COC(OC(C)=O)C1 + O	imine formation with methylamine	-0.009	-0.006
CC(=O)OC1CC(C)CO1 + ClCl = CC(=O)OC1CC(C)C(Cl)O1 + Cl	chlorination of a saturated carbon	-1.432	-1.392
CC(=O)OC1CC(C)CO1 + O = CC(=O)O + CC1COC(O)C1	hydrolysis of the C(=O)-O bond	0.038	-0.018
CC(=O)OC1CC(C)CO1 + ClCl = CC(=O)OC1CC(CCl)CO1 + Cl	chlorination of a saturated carbon	-1.216	-1.198
CC(=O)OC1CC(C)CO1 + C = CC + CC1COC(OC=O)C1	exchange of groups with methane	0.436	0.428
CC(=O)OC1CC(C2CC2)CO1 + O = CC(=O)O + OC1CC(C2CC2)CO1	hydrolysis of the C(=O)-O bond	0.037	-0.020
CC(=O)OC1CC(C2CC2)CO1 + ClCl = CC(=O)OC1(Cl)CC(C2CC2)CO1 + Cl	chlorination of a saturated carbon	-1.271	-1.204
CC(=O)OC1CC(C2CC2)CO1 + C = CC + O=COC1CC(C2CC2)CO1	exchange of groups with methane	0.437	0.430
CC(=O)OC1CC(C2CC2)CO1 + [H][H] = CCCC1COC(OC(C)=O)C1	opening of the three-membered ring with hydrogen	-1.556	-1.215
CC(=O)OC1CC(CN)CO1 + C = CC + NCC1COC(OC=O)C1	exchange of groups with methane	0.431	0.421
CC(=O)OC1CC(CN)CO1 + C = CC(=O)OC1CC(C)CO1 + CN	exchange of groups with methane	0.199	0.119
CC(=O)OC1CC(CN)CO1 + O = CC(=O)O + NCC1COC(O)C1	hydrolysis of the C(=O)-O bond	0.034	-0.022
CC(=O)OC1CC(CN)CO1 + ClCl = CC(=O)OC1OCC(CN)C1Cl + Cl	chlorination of a saturated carbon	-1.239	-1.200
CC(=O)OC1CC(CO)CO1 = C=C1COC(OC(C)=O)C1 + O	loss of water	0.370	-0.143
CC(=O)OC1CC(CO)CO1 + O = CC(=O)O + OCC1COC(O)C1	hydrolysis of the C(=O)-O bond	-0.010	-0.065
CC(=O)OC1CC(CO)CO1 = CC(=O)OC1CC(C=O)CO1 + [H][H]	loss of hydrogen from the alcohol	0.773	0.383
CC(=O)OC1CC(CO)CO1 + ClCl = CC(=O)OC1CC(C(O)Cl)CO1 + Cl	chlorination of a saturated carbon	-1.473	-1.459
CC(=O)OC1CC(Cc2ccccc2)CO1 + ClCl = O=C(CCl)OC1CC(Cc2ccccc2)CO1 + Cl	chlorination of a saturated carbon	-1.009	-0.950
CC(=O)OC1CC(Cc2ccccc2)CO1 + O[N+](=O)[O-] = CC(=O)OC1CC(Cc2cccc([N+](=O)[O-])c2)CO1 + O	nitration of the aromatic ring with nitric acid	-1.323	-1.237
CC(=O)OC1CC(Cc2ccccc2)CO1 + ClCl = CC(=O)OC1CC(Cc2ccc(Cl)cc2)CO1 + Cl	chlorination of the aromatic ring	-1.275	-1.180
CC(=O)OC1CC(Cc2ccccc2)CO1 + ClCl = CC(=O)OC1CC(Cl)(Cc2ccccc2)CO1 + Cl	chlorination of a saturated carbon	-1.314	-1.247
CC(=O)OC1CC(Cl)CO1 + ClCl = CC(=O)OC1(Cl)CC(Cl)CO1 + Cl	chlorination of a saturated carbon	-1.236	-1.209
CC(=O)OC1CC(Cl)CO1 + O = CC(=O)OC1CC(O)CO1 + Cl	exchange of chlorine for hydroxyl	0.121	0.148
CC(=O)OC1CC(Cl)CO1 + C = CC + O=COC1CC(Cl)CO1	exchange of groups with methane	0.451	0.429
CC(=O)OC1CC(Cl)CO1 = CC(=O)OC1CC=CO1 + Cl	loss of hydrogen chloride	0.491	0.022